Calculated geometry and vibrations of C[C@@H](NO)O[C@@H]1CC[C@@](C)([Si](C)(C)C)C[C@H]1CCCc1ncco1, C18H34N2O3Si (isolated molecules, Å, at the energy minimum)

58
C[C@@H](NO)O[C@@H]1CC[C@@](C)([Si](C)(C)C)C[C@H]1CCCc1ncco1
C 0.973 2.186 -3.142
C -0.002 2.507 -2.028
N -0.917 3.537 -2.423
O -1.784 3.048 -3.446
O -0.769 1.366 -1.621
C -0.033 0.303 -1.026
C 0.089 -0.873 -1.982
C 0.896 -2.005 -1.347
C 0.310 -2.483 -0.006
C -1.022 -3.210 -0.240
Si 1.523 -3.682 0.827
C 3.222 -2.907 0.965
C 1.661 -5.254 -0.179
C 0.915 -4.105 2.547
C 0.095 -1.263 0.907
C -0.710 -0.122 0.272
C -0.875 1.047 1.251
C -2.253 1.695 1.196
C -2.374 2.892 2.135
C -1.536 4.036 1.686
N -1.330 4.449 0.478
C -0.494 5.553 0.617
C -0.239 5.742 1.927
O -0.902 4.772 2.629
H 0.434 1.832 -4.017
H 1.691 1.429 -2.832
H 1.515 3.091 -3.407
H 0.525 2.903 -1.153
H -1.499 3.762 -1.620
H -2.110 2.202 -3.110
H 0.974 0.668 -0.771
H -0.918 -1.206 -2.243
H 0.563 -0.547 -2.907
H 1.918 -1.644 -1.191
H 0.965 -2.844 -2.044
H -1.443 -3.574 0.700
H -0.888 -4.069 -0.900
H -1.771 -2.564 -0.699
H 3.680 -2.755 -0.013
H 3.195 -1.944 1.477
H 3.881 -3.562 1.538
H 2.414 -5.915 0.255
H 1.959 -5.048 -1.209
H 0.718 -5.801 -0.205
H -0.089 -4.531 2.528
H 0.895 -3.225 3.191
H 1.576 -4.838 3.012
H 1.065 -0.852 1.214
H -0.411 -1.575 1.826
H -1.706 -0.494 0.011
H -0.107 1.801 1.052
H -0.700 0.691 2.272
H -2.468 2.009 0.175
H -3.007 0.956 1.475
H -2.072 2.625 3.148
H -3.412 3.227 2.186
H -0.147 6.112 -0.233
H 0.339 6.444 2.495

Frequencies (harmonic, cm-1): 12, 22, 24, 39, 51, 62, 74, 76, 91, 111, 129, 148, 151, 159, 166, 172, 181, 188, 193, 211, 213, 227, 230, 246, 252, 262, 273, 284, 305, 322, 340, 361, 377, 386, 425, 439, 446, 473, 489, 518, 559, 571, 623, 632, 664, 678, 693, 695, 697, 703, 712, 760, 762, 762, 781, 813, 838, 848, 859, 860, 870, 878, 882, 885, 888, 929, 945, 947, 964, 986, 1001, 1015, 1024, 1029, 1038, 1076, 1083, 1094, 1103, 1109, 1114, 1119, 1144, 1154, 1156, 1162, 1171, 1180, 1196, 1199, 1218, 1242, 1254, 1273, 1284, 1287, 1291, 1294, 1306, 1318, 1334, 1345, 1346, 1353, 1367, 1372, 1380, 1389, 1399, 1405, 1410, 1411, 1414, 1424, 1430, 1460, 1461, 1461, 1470, 1472, 1478, 1482, 1485, 1488, 1489, 1493, 1500, 1502, 1504, 1509, 1518, 1523, 1567, 1620, 2963, 2989, 3007, 3008, 3016, 3020, 3025, 3026, 3026, 3027, 3038, 3044, 3045, 3048, 3054, 3055, 3060, 3091, 3092, 3095, 3099, 3105, 3106, 3108, 3111, 3112, 3113, 3113, 3134, 3148, 3273, 3308, 3467, 3713
Zero-point energy: 318.3 kcal/mol
Entropy at 298.15 K (vibrations below 60 cm^-1 counted as 60): 754.2 J/(mol K)
Rotational constants (GHz): 0.343, 0.113, 0.097